# Calculated bond lengths and angles (gas phase, atoms numbered as in the SMILES, hydrogens last)

## O=C(O)/C=C/C=N\C(F)(F)F

bond: length (Å)
- O1=C2: 1.202
- C2-O3: 1.346
- C2-C4: 1.482
- C4=C5: 1.338
- C5-C6: 1.462
- C6=N7: 1.278
- N7-C8: 1.421
- C8-F9: 1.324
- C8-F10: 1.339
- C8-F11: 1.339
- O3-H12: 0.966
- C4-H13: 1.082
- C5-H14: 1.080
- C6-H15: 1.087

angle: value (degrees)
- O1-C2-O3: 123.6
- O1-C2-C4: 125.3
- O3-C2-C4: 111.1
- C2-C4-C5: 120.3
- C4-C5-C6: 119.5
- C5-C6-N7: 129.3
- C6-N7-C8: 118.5
- N7-C8-F9: 109.5
- N7-C8-F10: 112.3
- N7-C8-F11: 112.4
- F9-C8-F10: 107.4
- F9-C8-F11: 107.4
- F10-C8-F11: 107.5

## O=C(O)/C=C\C=N/C(F)(F)F

bond: length (Å)
- O1=C2: 1.205
- C2-O3: 1.346
- C2-C4: 1.483
- C4=C5: 1.343
- C5-C6: 1.468
- C6=N7: 1.281
- N7-C8: 1.419
- C8-F9: 1.342
- C8-F10: 1.324
- C8-F11: 1.341
- O3-H12: 0.966
- C4-H13: 1.080
- C5-H14: 1.080
- C6-H15: 1.081

angle: value (degrees)
- O1-C2-O3: 122.7
- O1-C2-C4: 127.4
- O3-C2-C4: 109.9
- C2-C4-C5: 126.1
- C4-C5-C6: 124.8
- C5-C6-N7: 127.3
- C6-N7-C8: 119.5
- N7-C8-F9: 112.6
- N7-C8-F10: 109.6
- N7-C8-F11: 112.6
- F9-C8-F10: 107.2
- F9-C8-F11: 107.4
- F10-C8-F11: 107.2